# Computed reaction enthalpies from bond strengths (isolated molecules, 298.15 K, bond dissociation enthalpies in kJ/mol, from a machine-learned potential, ±2 kJ/mol)

C#Cc1nc(CO)cs1 + ClCl (chlorine) -> C#Cc1nc(CO)c(Cl)s1 + Cl (hydrogen chloride)
Broken: C-H in C#Cc1nc(CO)cs1 496, Cl-Cl in ClCl (chlorine) 242
Formed: C-Cl in C#Cc1nc(CO)c(Cl)s1 409, H-Cl in Cl (hydrogen chloride) 431
ΔH = 738 - 840 = -102 kJ/mol

COCCC(=O)C(O)CCO + F (hydrogen fluoride) -> O=C(CCF)C(O)CCO + CO (methanol)
Broken: C-O in COCCC(=O)C(O)CCO 356, F-H in F (hydrogen fluoride) 570
Formed: C-F in O=C(CCF)C(O)CCO 472, O-H in CO (methanol) 438
ΔH = 926 - 910 = 16 kJ/mol